**Acidities of CC(=O)Nc1cccnc1C(C)(C)C (computed, isolated molecules, 298.15 K, machine-learned potential, ±0.6 kcal/mol)**

| ion formed | atom | deprotonation enthalpy (kcal/mol) |
| --- | --- | --- |
| CC(=O)[N-]c1cccnc1C(C)(C)C | N | 340.4 |
| [CH2-]C(=O)Nc1cccnc1C(C)(C)C | C | 363.3 |